Computed conformers (gas phase, atoms numbered as in the SMILES, hydrogens last, ±0.4 kJ/mol)

**CP(C)/C=C/C=C\C=C/c1ccc(C#N)cc1**

conformer,shape,energy above the lowest (kJ/mol)
1,C1-P2-C4-C5 130°; C4-C5-C6-C7 -179°; C6-C7-C8-C9 -173°; C8-C9-C10-C11 -143°,0.00
2,C1-P2-C4-C5 21°; C4-C5-C6-C7 -180°; C6-C7-C8-C9 -173°; C8-C9-C10-C11 -144°,0.08
3,C1-P2-C4-C5 19°; C4-C5-C6-C7 170°; C6-C7-C8-C9 -47°; C8-C9-C10-C11 159°,2.85

**CP(C)/C=C/C=C\C=C\c1ccc(C#N)cc1**

conformer,shape,energy above the lowest (kJ/mol)
1,C1-P2-C4-C5 133°; C4-C5-C6-C7 -179°; C6-C7-C8-C9 179°; C8-C9-C10-C11 173°,0.00
2,C1-P2-C4-C5 -122°; C4-C5-C6-C7 -179°; C6-C7-C8-C9 -179°; C8-C9-C10-C11 -171°,0.36
3,C1-P2-C4-C5 -123°; C4-C5-C6-C7 -41°; C6-C7-C8-C9 174°; C8-C9-C10-C11 -5°,11.11
4,C1-P2-C4-C5 -122°; C4-C5-C6-C7 40°; C6-C7-C8-C9 -174°; C8-C9-C10-C11 -177°,11.55

**C[S@](=O)CC(=O)/N=C\Br**

conformer,shape,energy above the lowest (kJ/mol)
1,C1-S2-C4-C5 59°; S2-C4-C5-O6 -96°; C4-C5-N7-C8 -119°,0.00
2,C1-S2-C4-C5 -68°; S2-C4-C5-O6 -5°; C4-C5-N7-C8 -93°,1.80
3,C1-S2-C4-C5 -74°; S2-C4-C5-O6 86°; C4-C5-N7-C8 -99°,2.32
4,C1-S2-C4-C5 -176°; S2-C4-C5-O6 108°; C4-C5-N7-C8 107°,4.55

**CC(=O)[C@]1(S(N)(=O)=O)CC[C@H]2NCC[C@@H]21**

conformer,shape,energy above the lowest (kJ/mol)
1,C1-C2-C4-S5 -33°; C2-C4-S5-N6 -173°; C4-S5-N6-H19 -122°,0.00
2,C1-C2-C4-S5 -39°; C2-C4-S5-N6 -55°; C4-S5-N6-H19 -105°,3.96
3,C1-C2-C4-S5 -38°; C2-C4-S5-N6 73°; C4-S5-N6-H19 119°,5.30
4,C1-C2-C4-S5 -95°; C2-C4-S5-N6 -66°; C4-S5-N6-H19 -73°,6.05
5,C1-C2-C4-S5 -97°; C2-C4-S5-N6 -66°; C4-S5-N6-H19 -74°,8.08